## Tautomeric equilibria, calculated (isolated molecules, 298.15 K, from a machine-learned potential, ±0.018 eV)

tautomer A: tautomer B, ΔH (A to B) (eV), ΔG (A to B) (eV)
COc1cc(CO)n[nH]1: COc1cc(CO)[nH]n1, -0.078, -0.073